A distorted molecule, computed positions (Å) and forces (kcal/mol/Å, ±0.2). Atoms in the order of the SMILES, hydrogens last

C/C=C\C(=O)O

Energy above the relaxed shape: 73.8 kcal/mol

atom  x (Å)   y (Å)   z (Å)   Fx (kcal/mol/Å)  Fy (kcal/mol/Å)  Fz (kcal/mol/Å)
C1    1.675   -0.303  -0.578  -76.8            59.2             -8.1
C2    0.442   0.721   -0.878  128.2            -201.0           174.8
C3    -0.679  0.727   -0.302  -13.7            -74.1            115.9
C4    -1.021  -0.157  0.868   169.6            -86.9            19.3
O5    -0.297  -1.039  1.519   -60.7            87.6             -62.6
O6    -2.215  0.011   1.104   -161.1           -11.0            73.0
H7    1.637   -0.900  0.311   -6.9             -4.7             -1.9
H8    2.026   -0.689  -1.479  -16.1            -48.9            -40.3
H9    2.458   0.336   -0.618  66.3             58.6             33.9
H10   0.381   1.190   -1.634  17.8             144.3            -238.2
H11   -1.457  1.180   -0.719  -73.1            51.3             -29.3
H12   -2.562  -0.581  1.859   26.4             25.6             -36.6